Tautomeric equilibria (computed, gas phase, 298.15 K, from a machine-learned potential, ±2 kJ/mol)

tautomer A: tautomer B; ΔH (A to B) (kJ/mol); ΔG (A to B) (kJ/mol)
Sc1cc(Cc2ccccc2)on1: S=c1cc(Cc2ccccc2)o[nH]1; 38; 39